Calculated positions (Å), a molecule relaxed and distorted. Atoms in the order of the SMILES, hydrogens last

C=C[C@H](CCl)C[C@@H](C=C)[C@@H]1CO1:

Relaxed:
atom x y z
C1 2.006 0.655 1.887
C2 0.752 0.245 2.072
C3 -0.430 0.803 1.334
C4 -1.484 1.342 2.290
Cl5 -2.213 0.064 3.316
C6 -1.026 -0.228 0.369
C7 -0.118 -0.557 -0.821
C8 -0.695 -1.689 -1.620
C9 -0.082 -2.855 -1.819
C10 0.062 0.640 -1.721
C11 1.278 0.832 -2.501
O12 1.035 1.616 -1.328
H13 2.238 1.428 1.167
H14 2.824 0.221 2.444
H15 0.539 -0.545 2.785
H16 -0.091 1.670 0.760
H17 -2.309 1.792 1.742
H18 -1.057 2.070 2.972
H19 -1.984 0.144 -0.010
H20 -1.245 -1.147 0.915
H21 0.869 -0.847 -0.451
H22 -1.681 -1.526 -2.046
H23 -0.545 -3.643 -2.396
H24 0.897 -3.050 -1.401
H25 -0.857 1.078 -2.103
H26 1.243 1.383 -3.432
H27 2.077 0.106 -2.405

0.517 eV higher:
atom x y z
C1 2.006 0.655 1.887
C2 0.752 0.245 2.072
C3 -0.430 0.803 1.334
C4 -1.484 1.342 2.290
Cl5 -2.213 0.064 3.316
C6 -1.026 -0.228 0.369
C7 -0.118 -0.557 -0.821
C8 -0.695 -1.689 -1.620
C9 -0.082 -2.855 -1.819
C10 0.062 0.640 -1.721
C11 1.278 0.832 -2.501
O12 1.035 1.616 -1.328
H13 2.238 1.428 1.167
H14 2.824 0.221 2.444
H15 0.539 -0.545 2.785
H16 -0.091 1.670 0.760
H17 -2.309 1.792 1.742
H18 -1.057 2.070 2.972
H19 -1.984 0.144 -0.010
H20 -1.245 -1.147 0.915
H21 1.066 -0.906 -0.377
H22 -1.681 -1.526 -2.046
H23 -0.545 -3.643 -2.396
H24 0.897 -3.050 -1.401
H25 -0.857 1.078 -2.103
H26 1.243 1.383 -3.432
H27 2.077 0.106 -2.405